Proton affinities, calculated (gas phase, 298.15 K, from a machine-learned potential, ±0.5 kcal/mol)

NC=CC=COC(F)(F)F:

ion formed: atom; proton affinity (kcal/mol)
- [NH3+]C=CC=COC(F)(F)F: N; 208.5

NC=CC=Cc1ccc(C(F)(F)F)cc1:

- [NH3+]C=CC=Cc1ccc(C(F)(F)F)cc1: N; 206.8

NC=CC=Cc1ccc(N)cc1:

- NC=CC=Cc1ccc([NH3+])cc1: N; 217.3
- Nc1ccc(C=CC=C[NH3+])cc1: N; 216.1

NC=CC=Cc1ccc([N+](=O)[O-])cc1:

- [NH3+]C=CC=Cc1ccc([N+](=O)[O-])cc1: N; 204.8

BrC=CC=CC1CO1:

- BrC=CC=CC1C[OH+]1: O; 192.0